Enthalpies of homolysis (calculated, gas phase, 298.15 K, ±0.02 eV)

CCc1ccc(C(C)(C)C)nc1

| bond | radicals formed | enthalpy of homolysis (eV) |
| --- | --- | --- |
| C-C | CCc1ccc([C](C)C)nc1 + [CH3] | 3.297 |
| C-C | [CH3] + [CH2]c1ccc(C(C)(C)C)nc1 | 3.366 |
| C-H | C[CH]c1ccc(C(C)(C)C)nc1 + [H] | 3.787 |
| C-C | CCc1cc[c]nc1 + C[C](C)C | 4.162 |
| C-H | [CH2]Cc1ccc(C(C)(C)C)nc1 + [H] | 4.407 |
| C-H | [CH2]C(C)(C)c1ccc(CC)cn1 + [H] | 4.440 |
| C-C | [CH2]C + CC(C)(C)c1cc[c]cn1 | 4.473 |
| C-H | CCc1[c]nc(C(C)(C)C)cc1 + [H] | 4.599 |
| C-H | CCc1[c]cc(C(C)(C)C)nc1 + [H] | 4.831 |
| C-H | CCc1c[c]c(C(C)(C)C)nc1 + [H] | 4.833 |

CCc1ccc(C(C)=O)nc1

| bond | radicals formed | enthalpy of homolysis (eV) |
| --- | --- | --- |
| C-C | [CH3] + [CH2]c1ccc(C(C)=O)nc1 | 3.344 |
| C-H | C[CH]c1ccc(C(C)=O)nc1 + [H] | 3.757 |
| C-C | CCc1ccc([C]=O)nc1 + [CH3] | 3.835 |
| C-C | CCc1cc[c]nc1 + C[C]=O | 4.099 |
| C-H | [CH2]C(=O)c1ccc(CC)cn1 + [H] | 4.148 |
| C-H | [CH2]Cc1ccc(C(C)=O)nc1 + [H] | 4.421 |
| C-C | [CH2]C + CC(=O)c1cc[c]cn1 | 4.494 |
| C-H | CCc1[c]nc(C(C)=O)cc1 + [H] | 4.650 |
| C-H | CCc1[c]cc(C(C)=O)nc1 + [H] | 4.849 |
| C-H | CCc1c[c]c(C(C)=O)nc1 + [H] | 4.975 |

CCc1ccc(C(C)C)cn1

| bond | radicals formed | enthalpy of homolysis (eV) |
| --- | --- | --- |
| C-C | C[CH]c1ccc(CC)nc1 + [CH3] | 3.321 |
| C-C | [CH3] + [CH2]c1ccc(C(C)C)cn1 | 3.414 |
| C-H | CCc1ccc([C](C)C)cn1 + [H] | 3.777 |
| C-H | C[CH]c1ccc(C(C)C)cn1 + [H] | 3.792 |
| C-C | [CH2]C + CC(C)c1cc[c]nc1 | 4.288 |
| C-H | [CH2]C(C)c1ccc(CC)nc1 + [H] | 4.406 |
| C-C | CCc1cc[c]cn1 + C[CH]C | 4.411 |
| C-H | [CH2]Cc1ccc(C(C)C)cn1 + [H] | 4.430 |
| C-H | CCc1ccc(C(C)C)[c]n1 + [H] | 4.594 |
| C-H | CCc1c[c]c(C(C)C)cn1 + [H] | 4.818 |
| C-H | CCc1[c]cc(C(C)C)cn1 + [H] | 4.872 |